Calculated enthalpies of homolysis (gas phase, 298.15 K, machine-learned potential, ±0.6 kcal/mol)

CC(C)(C)CC(=O)C=CCC1CC1

bond	radicals formed	enthalpy of homolysis (kcal/mol)
C-H	CC(C)(C)CC(=O)C=C[CH]C1CC1 + [H]	79.9
C-C	C[C](C)C + [CH2]C(=O)C=CCC1CC1	80.0
C-C	[CH2]C=CC(=O)CC(C)(C)C + [CH]1CC1	81.1
C-C	[CH2]C(C)(C)C + O=[C]C=CCC1CC1	82.6
C-C	[CH3] + C[C](C)CC(=O)C=CCC1CC1	85.8
C-H	CC(C)(C)[CH]C(=O)C=CCC1CC1 + [H]	91.7
C-C	CC(C)(C)C[C]=O + [CH]=CCC1CC1	95.6
C-C	[CH]=CC(=O)CC(C)(C)C + [CH2]C1CC1	98.5
C-H	[CH2]C(C)(C)CC(=O)C=CCC1CC1 + [H]	102.5
C-H	CC(C)(C)CC(=O)C=CC[C]1CC1 + [H]	106.5
C-H	CC(C)(C)CC(=O)C=[C]CC1CC1 + [H]	107.2
C-H	CC(C)(C)CC(=O)C=CCC1[CH]C1 + [H]	108.9
C-H	CC(C)(C)CC(=O)[C]=CCC1CC1 + [H]	108.9

CC(C)(C)CC(=O)C=CCCc1ccccc1

bond	radicals formed	enthalpy of homolysis (kcal/mol)
C-C	[CH2]C=CC(=O)CC(C)(C)C + [CH2]c1ccccc1	61.5
C-C	C[C](C)C + [CH2]C(=O)C=CCCc1ccccc1	82.2
C-C	[CH2]C(C)(C)C + O=[C]C=CCCc1ccccc1	84.2
C-H	CC(C)(C)CC(=O)C=C[CH]Cc1ccccc1 + [H]	84.2
C-C	[CH3] + C[C](C)CC(=O)C=CCCc1ccccc1	85.5
C-H	CC(C)(C)CC(=O)C=CC[CH]c1ccccc1 + [H]	89.7
C-H	CC(C)(C)[CH]C(=O)C=CCCc1ccccc1 + [H]	94.2
C-C	CC(C)(C)C[C]=O + [CH]=CCCc1ccccc1	96.9
C-H	[CH2]C(C)(C)CC(=O)C=CCCc1ccccc1 + [H]	102.5
C-C	[CH]=CC(=O)CC(C)(C)C + [CH2]Cc1ccccc1	103.1
C-C	[CH2]CC=CC(=O)CC(C)(C)C + [c]1ccccc1	104.9
C-H	CC(C)(C)CC(=O)C=[C]CCc1ccccc1 + [H]	107.2
C-H	CC(C)(C)CC(=O)[C]=CCCc1ccccc1 + [H]	107.9
C-H	CC(C)(C)CC(=O)C=CCCc1[c]cccc1 + [H]	112.4
C-H	CC(C)(C)CC(=O)C=CCCc1c[c]ccc1 + [H]	112.5
C-H	CC(C)(C)CC(=O)C=CCCc1cc[c]cc1 + [H]	112.9